# Effects of one substituent, calculated (gas phase, 298.15 K, ±2 kJ/mol)

## Bond dissociation enthalpy

substituent: molecule | product | bond dissociation enthalpy (kJ/mol)
vinyl: C=CCS(=O)(=O)NC[N+](=O)[O-] | [CH2]C=C + O=[N+]([O-])CN[S](=O)=O | 257.2
formyl: O=CCS(=O)(=O)NC[N+](=O)[O-] | [CH2]C=O + O=[N+]([O-])CN[S](=O)=O | 281.5
dimethylamino: CN(C)CS(=O)(=O)NC[N+](=O)[O-] | [CH2]N(C)C + O=[N+]([O-])CN[S](=O)=O | 292.2
acetyl: CC(=O)CS(=O)(=O)NC[N+](=O)[O-] | [CH2]C(C)=O + O=[N+]([O-])CN[S](=O)=O | 293.1
fluoro: O=[N+]([O-])CNS(=O)(=O)CF | O=[N+]([O-])CN[S](=O)=O + [CH2]F | 298.7
trifluoromethyl: O=[N+]([O-])CNS(=O)(=O)CC(F)(F)F | O=[N+]([O-])CN[S](=O)=O + [CH2]C(F)(F)F | 300.3
methylsulfonyl: CS(=O)(=O)CS(=O)(=O)NC[N+](=O)[O-] | [CH2]S(C)(=O)=O + O=[N+]([O-])CN[S](=O)=O | 320.0
hydroxymethyl: O=[N+]([O-])CNS(=O)(=O)CCO | O=[N+]([O-])CN[S](=O)=O + [CH2]CO | 323.4

bromo: CC(C)(CO)CBr | [CH3] + C[C](CO)CBr | 353.7
mercapto: CC(C)(CO)CS | [CH3] + C[C](CO)CS | 360.1
aminomethyl: CC(C)(CO)CCN | [CH3] + C[C](CO)CCN | 360.7
acetyl: CC(=O)CC(C)(C)CO | C[C](CO)CC(C)=O + [CH3] | 364.9
vinyl: C=CCC(C)(C)CO | C=CC[C](C)CO + [CH3] | 366.9
phenyl: CC(C)(CO)Cc1ccccc1 | [CH3] + C[C](CO)Cc1ccccc1 | 367.1
fluoro: CC(C)(CO)CF | [CH3] + C[C](CO)CF | 370.8
acetamido: CC(=O)NCC(C)(C)CO | C[C](CO)CNC(C)=O + [CH3] | 375.5

## Deprotonation enthalpy

substituent: molecule | product | deprotonation enthalpy (kJ/mol)
cyano: COC(=O)CC(=O)NCC#N | COC(=O)CC(=O)[N-]CC#N | 1425.1
trifluoromethyl: COC(=O)CC(=O)NCC(F)(F)F | COC(=O)CC(=O)[N-]CC(F)(F)F | 1441.2
4-chlorophenyl: COC(=O)CC(=O)NCc1ccc(Cl)cc1 | COC(=O)CC(=O)[N-]Cc1ccc(Cl)cc1 | 1457.4
fluoro: COC(=O)CC(=O)NCF | COC(=O)CC(=O)[N-]CF | 1460.3
fluoromethyl: COC(=O)CC(=O)NCCF | COC(=O)CC(=O)[N-]CCF | 1467.6
tert-butyl: COC(=O)CC(=O)NCC(C)(C)C | COC(=O)CC(=O)[N-]CC(C)(C)C | 1482.4
isopropyl: COC(=O)CC(=O)NCC(C)C | COC(=O)CC(=O)[N-]CC(C)C | 1486.7
H: CNC(=O)CC(=O)OC | C[N-]C(=O)CC(=O)OC | 1494.1